## Computed geometry (gas phase, Å, at the energy minimum)

12
C4H3ClN2O2
H 0.9503 0.8615 -2.1190
C -0.1108 1.2676 -0.3293
O 1.2618 -1.7429 -1.5888
C 0.5411 0.4815 -1.2000
H -1.1217 1.4111 1.4734
C 0.6968 -0.9320 -0.8893
N 0.1262 -1.3196 0.3271
C -0.5464 -0.5318 1.2311
O -1.0183 -0.9383 2.2654
H 0.2125 -2.2937 0.5739
Cl -0.3552 2.9412 -0.5886
N -0.6364 0.7953 0.8440

Structure: O=c1cc(Cl)[nH]c(=O)[nH]1

21
C7H11FO2
H -1.0617 -0.5382 1.4372
O 2.9342 -0.5861 1.1207
C -0.1744 1.3165 -1.1812
O 1.3081 -1.2972 2.4840
C 0.7378 0.9795 -0.0072
H -0.6910 -2.0907 0.7221
C -1.5797 0.7914 -0.9743
C -0.6897 -1.0182 0.5319
H -2.2024 1.0024 -1.8443
H 0.3874 1.5000 0.8865
C 0.7281 -0.5308 0.2647
H 1.1376 -1.0351 -0.6170
H -0.2165 2.3943 -1.3366
H -1.2870 -1.2346 -1.5334
H 1.7521 1.3181 -0.2110
H -2.6293 -0.9845 -0.4260
C 1.6428 -0.8579 1.4152
H 0.2200 0.8698 -2.0979
H 3.4400 -0.8040 1.9134
C -1.6038 -0.6861 -0.6419
F -2.1526 1.4913 0.0951

Structure: O=C(O)[C@@H]1CC[C@H](F)CC1